**Bond lengths and angles of C=C[C@H](CC(C)=O)S/C=C/C(C)C, computed (isolated molecules, atoms numbered as in the SMILES, hydrogens last)**

bond	length (Å)
C1=C2	1.333
C2-C3	1.496
C3-C4	1.522
C4-C5	1.520
C5-C6	1.501
C5=O7	1.211
C3-S8	1.834
S8-C9	1.754
C9=C10	1.336
C10-C11	1.503
C11-C12	1.529
C11-C13	1.521

angle	value (degrees)
C1-C2-C3	125.7
C2-C3-C4	115.2
C2-C3-S8	109.8
C4-C3-S8	111.0
C3-C4-C5	110.2
C4-C5-C6	117.2
C4-C5-O7	120.2
C6-C5-O7	122.7
C3-S8-C9	100.0
S8-C9-C10	122.2
C9-C10-C11	125.6
C10-C11-C12	109.7
C10-C11-C13	113.7
C12-C11-C13	110.7